Isomers, computed (gas phase, 298.15 K, machine-learned potential, ±0.3 kcal/mol)

C8H14BrNO2:

| isomer | relative enthalpy (kcal/mol) |
| --- | --- |
| C[C@@H]1C[C@H](C(=O)OCBr)CCN1 | 0.0 |
| C[C@@H]1C[C@@H](C(=O)OCBr)CCN1 | 2.9 |

C15H18ClFN2O3S:

| isomer | relative enthalpy (kcal/mol) |
| --- | --- |
| O=C(O[C@@H]1CC[C@@]23CCC[C@@H]2CC[C@@H]13)[C@H](F)Sc1onnc1Cl | 0.0 |
| O=C(O[C@@H]1CC[C@@]23CCC[C@@H]2CC[C@H]13)[C@H](F)Sc1onnc1Cl | 11.5 |
| O=C(O[C@@H]1CC[C@@]23CCC[C@H]2CC[C@H]13)[C@H](F)Sc1onnc1Cl | 43.7 |

C4H6BrCl:

| isomer | relative enthalpy (kcal/mol) |
| --- | --- |
| C=C[C@@H](Br)CCl | 0.0 |
| ClC/C=C/CBr | 0.3 |
| ClCC/C=C\Br | 1.1 |
| Cl[C@@H]1CC[C@H]1Br | 1.6 |